# Hydrolysis of the C(=O)-O bond with O by substituent (computed, isolated molecules, 298.15 K, ±0.5 kcal/mol)

substituent: molecule, product, reaction enthalpy (kcal/mol)
hydroxy: NC(O)C(=O)OCBr, NC(O)C(=O)O + OCBr, -0.8
vinyl: C=CC(N)C(=O)OCBr, C=CC(N)C(=O)O + OCBr, 0.1
mercapto: NC(S)C(=O)OCBr, NC(S)C(=O)O + OCBr, -0.9
cyclopropyl: NC(C(=O)OCBr)C1CC1, NC(C(=O)O)C1CC1 + OCBr, 0.7
amino: NC(N)C(=O)OCBr, NC(N)C(=O)O + OCBr, -0.9
benzyl: NC(Cc1ccccc1)C(=O)OCBr, NC(Cc1ccccc1)C(=O)O + OCBr, 0.7
methoxy: COC(N)C(=O)OCBr, COC(N)C(=O)O + OCBr, 1.1
chloro: NC(Cl)C(=O)OCBr, NC(Cl)C(=O)O + OCBr, 0.6
nitro: NC(C(=O)OCBr)[N+](=O)[O-], NC(C(=O)O)[N+](=O)[O-] + OCBr, 0.6
bromo: NC(Br)C(=O)OCBr, NC(Br)C(=O)O + OCBr, 0.7
fluoro: NC(F)C(=O)OCBr, NC(F)C(=O)O + OCBr, 0.5
acetamido: CC(=O)NC(N)C(=O)OCBr, CC(=O)NC(N)C(=O)O + OCBr, -2.3
carboxy: NC(C(=O)O)C(=O)OCBr, NC(C(=O)O)C(=O)O + OCBr, -2.2
methylsulfonyl: CS(=O)(=O)C(N)C(=O)OCBr, CS(=O)(=O)C(N)C(=O)O + OCBr, 0.1
phenyl: NC(C(=O)OCBr)c1ccccc1, NC(C(=O)O)c1ccccc1 + OCBr, 1.3
acetyl: CC(=O)C(N)C(=O)OCBr, CC(=O)C(N)C(=O)O + OCBr, -2.6
isopropyl: CC(C)C(N)C(=O)OCBr, CC(C)C(N)C(=O)O + OCBr, 1.5
methyl: CC(N)C(=O)OCBr, CC(N)C(=O)O + OCBr, 1.1
trifluoromethyl: NC(C(=O)OCBr)C(F)(F)F, NC(C(=O)O)C(F)(F)F + OCBr, 0.5
formyl: NC(C=O)C(=O)OCBr, NC(C=O)C(=O)O + OCBr, -2.3